Bond dissociation enthalpies, calculated (isolated molecules, 298.15 K, machine-learned potential, ±0.5 kcal/mol)

**C=CC(CF)OC=C[SiH3]**

bond,radicals formed,bond dissociation enthalpy (kcal/mol)
C-C,[CH]=C (vinyl radical) + FC[CH]OC=C[SiH3],97.5
C-C,C=C[CH]OC=C[SiH3] + [CH2]F,75.0
C-F,[CH2]C(C=C)OC=C[SiH3] + [F] (fluorine atom),112.8
C-O,C=C[CH]CF + [O]C=C[SiH3],52.3
C-O,C=CC([O])CF + [CH]=C[SiH3],101.7
C-Si,[CH]=COC(C=C)CF + [SiH3],102.3
C-H,[CH]=CC(CF)OC=C[SiH3] + [H] (hydrogen atom),112.6
C-H,C=[C]C(CF)OC=C[SiH3] + [H] (hydrogen atom),109.2
C-H,C=C[C](CF)OC=C[SiH3] + [H] (hydrogen atom),85.2
C-H,C=CC([CH]F)OC=C[SiH3] + [H] (hydrogen atom),100.7
C-H,C=CC(CF)O[C]=C[SiH3] + [H] (hydrogen atom),108.6
C-H,C=CC(CF)OC=[C][SiH3] + [H] (hydrogen atom),105.7
Si-H,C=CC(CF)OC=C[SiH2] + [H] (hydrogen atom),90.6

**C=CC(CN)OC=COC(F)(F)F**

bond,radicals formed,bond dissociation enthalpy (kcal/mol)
C-C,[CH]=C (vinyl radical) + NC[CH]OC=COC(F)(F)F,99.3
C-C,C=C[CH]OC=COC(F)(F)F + [CH2]N,69.2
C-N,[CH2]C(C=C)OC=COC(F)(F)F + [NH2] (amino radical),88.1
C-O,C=C[CH]CN + [O]C=COC(F)(F)F,49.0
C-O,C=CC([O])CN + [CH]=COC(F)(F)F,100.4
C-O,[CH]=COC(C=C)CN + [O]C(F)(F)F,108.6
C-O,C=CC(CN)OC=C[O] + F[C](F)F,72.1
C-F,C=CC(CN)OC=CO[C](F)F + [F] (fluorine atom),127.8
C-H,[CH]=CC(CN)OC=COC(F)(F)F + [H] (hydrogen atom),111.6
C-H,C=[C]C(CN)OC=COC(F)(F)F + [H] (hydrogen atom),110.0
C-H,C=C[C](CN)OC=COC(F)(F)F + [H] (hydrogen atom),85.8
C-H,C=CC([CH]N)OC=COC(F)(F)F + [H] (hydrogen atom),91.9
N-H,C=CC(C[NH])OC=COC(F)(F)F + [H] (hydrogen atom),102.0
C-H,C=CC(CN)O[C]=COC(F)(F)F + [H] (hydrogen atom),110.3
C-H,C=CC(CN)OC=[C]OC(F)(F)F + [H] (hydrogen atom),112.4

**C=CC(CN)OC=C[N+](=O)[O-]**

bond,radicals formed,bond dissociation enthalpy (kcal/mol)
C-C,[CH]=C (vinyl radical) + NC[CH]OC=C[N+](=O)[O-],100.0
C-C,C=C[CH]OC=C[N+](=O)[O-] + [CH2]N,69.0
C-N,[CH2]C(C=C)OC=C[N+](=O)[O-] + [NH2] (amino radical),87.8
C-O,C=C[CH]CN + [O]C=C[N+](=O)[O-],58.7
C-O,C=CC([O])CN + [CH]=C[N+](=O)[O-],104.3
C-H,[CH]=CC(CN)OC=C[N+](=O)[O-] + [H] (hydrogen atom),111.3
C-H,C=[C]C(CN)OC=C[N+](=O)[O-] + [H] (hydrogen atom),109.4
C-H,C=C[C](CN)OC=C[N+](=O)[O-] + [H] (hydrogen atom),85.6
C-H,C=CC([CH]N)OC=C[N+](=O)[O-] + [H] (hydrogen atom),92.2
N-H,C=CC(C[NH])OC=C[N+](=O)[O-] + [H] (hydrogen atom),101.5
C-H,C=CC(CN)O[C]=C[N+](=O)[O-] + [H] (hydrogen atom),109.8
C-H,C=CC(CN)OC=[C][N+](=O)[O-] + [H] (hydrogen atom),116.8
C-N,[CH]=COC(C=C)CN + O=[N+][O-],74.6